Proton affinities, computed (isolated molecules, 298.15 K, ±0.5 kcal/mol)

**C=CCOC(=O)C(C)O**

ion formed: atom; proton affinity (kcal/mol)
C=CCOC(=[OH+])C(C)O: O; 204.0
C=CC[OH+]C(=O)C(C)O: O; 186.8

**C#CC=CB(O)O**

C#CC=CB(O)[OH2+]: O; 182.8

**NC(=O)c1ccc[nH]1**

NC(=[OH+])c1ccc[nH]1: O; 211.7

**C#CCC1C=C(O)C1**

C#CCC1C=C([OH2+])C1: O; 176.5